# Proton affinities (calculated, gas phase, 298.15 K, machine-learned potential, ±0.5 kcal/mol)

## COOc1ccc(C(F)(F)F)cc1

| ion formed | atom | proton affinity (kcal/mol) |
| --- | --- | --- |
| CO[OH+]c1ccc(C(F)(F)F)cc1 | O | 174.0 |

## COCBr

| ion formed | atom | proton affinity (kcal/mol) |
| --- | --- | --- |
| C[OH+]CBr | O | 179.3 |